Computed conformers (isolated molecules, atoms numbered as in the SMILES, hydrogens last, ±0.4 kJ/mol):

**O=C(Nc1nnon1)c1nccc2cnnnc12**

conformer	shape	relative energy (kJ/mol)
1	O1-C2-N3-C4 0°; C2-N3-C4-N5 179°; O1-C2-C9-N10 1°; hydrogen bond N3-H···N17 1.88 Å	0.0
2	O1-C2-N3-C4 180°; C2-N3-C4-N5 -176°; O1-C2-C9-N10 76°	4.1
3	O1-C2-N3-C4 0°; C2-N3-C4-N5 179°; O1-C2-C9-N10 -179°	5.7
4	O1-C2-N3-C4 0°; C2-N3-C4-N5 0°; O1-C2-C9-N10 0°; hydrogen bond N3-H···N17 1.87 Å	7.2

**O=C(O)COCOC[C@@H]1CO1**

conformer	shape	relative energy (kJ/mol)
1	O1-C2-O3-H12 180°; O1-C2-C4-O5 -168°; C2-C4-O5-C6 -156°; C4-O5-C6-O7 67°; O5-C6-O7-C8 78°; hydrogen bond O3-H···O11 2.05 Å; hydrogen bond O3-H···O5 2.03 Å	0.0
2	O1-C2-O3-H12 21°; O1-C2-C4-O5 -129°; C2-C4-O5-C6 70°; C4-O5-C6-O7 -66°; O5-C6-O7-C8 -75°; hydrogen bond O3-H···O11 1.93 Å	0.1
3	O1-C2-O3-H12 1°; O1-C2-C4-O5 14°; C2-C4-O5-C6 91°; C4-O5-C6-O7 -60°; O5-C6-O7-C8 -77°	4.5
4	O1-C2-O3-H12 -1°; O1-C2-C4-O5 -8°; C2-C4-O5-C6 77°; C4-O5-C6-O7 65°; O5-C6-O7-C8 67°	5.6
5	O1-C2-O3-H12 0°; O1-C2-C4-O5 6°; C2-C4-O5-C6 -77°; C4-O5-C6-O7 -64°; O5-C6-O7-C8 -70°	8.0

**Oc1ccc2cc(Cl)oc2c1**

conformer	shape	relative energy (kJ/mol)
1	H12-O1-C2-C3 1°	0.0
2	H12-O1-C2-C3 180°	0.1